Molecules in contact, calculated (gas phase, best geometry found, against the relaxed molecules far apart, ±0.1 kcal/mol):

{"pair": "CN with C#C", "binding_energy_kcal_per_mol": 4.1, "closest_contact": "N···H 2.22 Å"}